Computed isomers of C12H14O (gas phase, 298.15 K, machine-learned potential, ±0.01 eV):

isomer: relative enthalpy (eV)
CC/C=C\C=C/Oc1ccccc1: 0.051
CC/C=C\C=C\Oc1ccccc1: 0.060
CC/C=C/C=C/Oc1ccccc1: 0.016
CC/C=C/C=C\Oc1ccccc1: 0.000